# Calculated isomers of C9H14O3 (gas phase, 298.15 K, machine-learned potential, ±0.01 eV)

isomer: enthalpy above the lowest of these (eV)
- C=C[C@H](CC)OC/C=C\C(=O)O: 0.103
- C=C[C@H](CC)OC/C=C/C(=O)O: 0.000